Bond lengths and angles (computed, isolated molecules, atoms numbered as in the SMILES, hydrogens last)

C[C@@H]1Cc2c(O)ccc(CP(C)C)c2C[C@H]1Sc1ncn(C=O)n1

{"bond": "C1-C2", "length_angstrom": 1.527}
{"bond": "C2-C3", "length_angstrom": 1.526}
{"bond": "C3-C4", "length_angstrom": 1.510}
{"bond": "C4:C5", "length_angstrom": 1.400}
{"bond": "C5-O6", "length_angstrom": 1.366}
{"bond": "C5:C7", "length_angstrom": 1.385}
{"bond": "C7:C8", "length_angstrom": 1.387}
{"bond": "C8:C9", "length_angstrom": 1.392}
{"bond": "C9-C10", "length_angstrom": 1.503}
{"bond": "C10-P11", "length_angstrom": 1.857}
{"bond": "P11-C12", "length_angstrom": 1.838}
{"bond": "P11-C13", "length_angstrom": 1.835}
{"bond": "C9:C14", "length_angstrom": 1.405}
{"bond": "C14-C15", "length_angstrom": 1.511}
{"bond": "C15-C16", "length_angstrom": 1.524}
{"bond": "C16-S17", "length_angstrom": 1.824}
{"bond": "S17-C18", "length_angstrom": 1.735}
{"bond": "C18:N19", "length_angstrom": 1.381}
{"bond": "N19:C20", "length_angstrom": 1.304}
{"bond": "C20:N21", "length_angstrom": 1.359}
{"bond": "N21-C22", "length_angstrom": 1.397}
{"bond": "C22=O23", "length_angstrom": 1.199}
{"bond": "N21:N24", "length_angstrom": 1.370}
{"bond": "C16-C2", "length_angstrom": 1.528}
{"bond": "N24:C18", "length_angstrom": 1.317}
{"bond": "C14:C4", "length_angstrom": 1.400}

{"angle": "C1-C2-C3", "value_degrees": 111.3}
{"angle": "C1-C2-C16", "value_degrees": 110.4}
{"angle": "C3-C2-C16", "value_degrees": 110.1}
{"angle": "C2-C3-C4", "value_degrees": 113.7}
{"angle": "C3-C4-C5", "value_degrees": 118.7}
{"angle": "C3-C4-C14", "value_degrees": 122.4}
{"angle": "C5-C4-C14", "value_degrees": 118.9}
{"angle": "C4-C5-O6", "value_degrees": 121.9}
{"angle": "C4-C5-C7", "value_degrees": 121.2}
{"angle": "O6-C5-C7", "value_degrees": 116.9}
{"angle": "C5-C7-C8", "value_degrees": 119.2}
{"angle": "C7-C8-C9", "value_degrees": 121.4}
{"angle": "C8-C9-C10", "value_degrees": 119.4}
{"angle": "C8-C9-C14", "value_degrees": 118.9}

C[C@@H]1Cc2c(ccc3c2CC3)[C@@H]([C@@H](C)c2ccc(C(N)=O)cn2)C1

{"bond": "C1-C2", "length_angstrom": 1.521}
{"bond": "C2-C3", "length_angstrom": 1.526}
{"bond": "C3-C4", "length_angstrom": 1.507}
{"bond": "C4:C5", "length_angstrom": 1.407}
{"bond": "C5:C6", "length_angstrom": 1.406}
{"bond": "C6:C7", "length_angstrom": 1.396}
{"bond": "C7:C8", "length_angstrom": 1.384}
{"bond": "C8:C9", "length_angstrom": 1.385}
{"bond": "C9-C10", "length_angstrom": 1.519}
{"bond": "C10-C11", "length_angstrom": 1.574}
{"bond": "C5-C12", "length_angstrom": 1.515}
{"bond": "C12-C13", "length_angstrom": 1.553}
{"bond": "C13-C14", "length_angstrom": 1.528}
{"bond": "C13-C15", "length_angstrom": 1.508}
{"bond": "C15:C16", "length_angstrom": 1.396}
{"bond": "C16:C17", "length_angstrom": 1.383}
{"bond": "C17:C18", "length_angstrom": 1.392}
{"bond": "C18-C19", "length_angstrom": 1.493}
{"bond": "C19-N20", "length_angstrom": 1.364}
{"bond": "C19=O21", "length_angstrom": 1.217}
{"bond": "C18:C22", "length_angstrom": 1.392}
{"bond": "C22:N23", "length_angstrom": 1.333}
{"bond": "C12-C24", "length_angstrom": 1.528}
{"bond": "C24-C2", "length_angstrom": 1.524}
{"bond": "C9:C4", "length_angstrom": 1.388}
{"bond": "N23:C15", "length_angstrom": 1.338}
{"bond": "C11-C8", "length_angstrom": 1.518}

{"angle": "C1-C2-C3", "value_degrees": 110.9}
{"angle": "C1-C2-C24", "value_degrees": 111.7}
{"angle": "C3-C2-C24", "value_degrees": 109.1}
{"angle": "C2-C3-C4", "value_degrees": 114.5}
{"angle": "C3-C4-C5", "value_degrees": 123.2}
{"angle": "C3-C4-C9", "value_degrees": 121.5}
{"angle": "C5-C4-C9", "value_degrees": 115.2}
{"angle": "C4-C5-C6", "value_degrees": 120.6}
{"angle": "C4-C5-C12", "value_degrees": 119.8}
{"angle": "C6-C5-C12", "value_degrees": 119.5}
{"angle": "C5-C6-C7", "value_degrees": 123.1}
{"angle": "C6-C7-C8", "value_degrees": 115.4}
{"angle": "C7-C8-C9", "value_degrees": 121.8}
{"angle": "C7-C8-C11", "value_degrees": 144.7}

C[C@@H]1Cc2c(ccc3c2CC3)[C@@H]([C@H](C)c2ccc(C(N)=O)cn2)C1

{"bond": "C1-C2", "length_angstrom": 1.521}
{"bond": "C2-C3", "length_angstrom": 1.520}
{"bond": "C3-C4", "length_angstrom": 1.503}
{"bond": "C4:C5", "length_angstrom": 1.405}
{"bond": "C5:C6", "length_angstrom": 1.407}
{"bond": "C6:C7", "length_angstrom": 1.394}
{"bond": "C7:C8", "length_angstrom": 1.385}
{"bond": "C8:C9", "length_angstrom": 1.384}
{"bond": "C9-C10", "length_angstrom": 1.519}
{"bond": "C10-C11", "length_angstrom": 1.574}
{"bond": "C5-C12", "length_angstrom": 1.519}
{"bond": "C12-C13", "length_angstrom": 1.561}
{"bond": "C13-C14", "length_angstrom": 1.523}
{"bond": "C13-C15", "length_angstrom": 1.507}
{"bond": "C15:C16", "length_angstrom": 1.401}
{"bond": "C16:C17", "length_angstrom": 1.381}
{"bond": "C17:C18", "length_angstrom": 1.395}
{"bond": "C18-C19", "length_angstrom": 1.493}
{"bond": "C19-N20", "length_angstrom": 1.365}
{"bond": "C19=O21", "length_angstrom": 1.216}
{"bond": "C18:C22", "length_angstrom": 1.390}
{"bond": "C22:N23", "length_angstrom": 1.336}
{"bond": "C12-C24", "length_angstrom": 1.535}
{"bond": "C24-C2", "length_angstrom": 1.527}
{"bond": "C9:C4", "length_angstrom": 1.388}
{"bond": "N23:C15", "length_angstrom": 1.337}
{"bond": "C11-C8", "length_angstrom": 1.518}

{"angle": "C1-C2-C3", "value_degrees": 111.3}
{"angle": "C1-C2-C24", "value_degrees": 110.7}
{"angle": "C3-C2-C24", "value_degrees": 109.3}
{"angle": "C2-C3-C4", "value_degrees": 112.6}
{"angle": "C3-C4-C5", "value_degrees": 122.7}
{"angle": "C3-C4-C9", "value_degrees": 122.0}
{"angle": "C5-C4-C9", "value_degrees": 115.3}
{"angle": "C4-C5-C6", "value_degrees": 120.4}
{"angle": "C4-C5-C12", "value_degrees": 121.6}
{"angle": "C6-C5-C12", "value_degrees": 118.0}
{"angle": "C5-C6-C7", "value_degrees": 123.4}
{"angle": "C6-C7-C8", "value_degrees": 115.3}
{"angle": "C7-C8-C9", "value_degrees": 121.6}
{"angle": "C7-C8-C11", "value_degrees": 144.8}